Conformers (computed, isolated molecules, atoms numbered as in the SMILES, hydrogens last, ±0.4 kJ/mol):

CC(C)(C)[C@H]1C[C@H](S(C)(=O)=O)C(=O)O1

conformer	shape	energy above the lowest (kJ/mol)
1	C1-C2-C5-C6 179°; C6-C7-S8-C9 -177°	0.0
2	C1-C2-C5-C6 68°; C6-C7-S8-C9 -179°	5.1
3	C1-C2-C5-C6 68°; C6-C7-S8-C9 -83°	18.3
4	C1-C2-C5-C6 -62°; C6-C7-S8-C9 73°	21.3
5	C1-C2-C5-C6 -174°; C6-C7-S8-C9 59°	27.8

CC(C)(C)[C@H]1C[C@@H](S(C)(=O)=O)C(=O)O1

conformer	shape	energy above the lowest (kJ/mol)
1	C1-C2-C5-C6 58°; C6-C7-S8-C9 179°	0.0
2	C1-C2-C5-C6 -61°; C6-C7-S8-C9 82°	12.4
3	C1-C2-C5-C6 -62°; C6-C7-S8-C9 -59°	22.5

COC(=O)[C@H]1CC[C@H](C#N)[C@H](C(C)C)C[C@]1(C#N)P(C)C

conformer	shape	energy above the lowest (kJ/mol)
1	C1-O2-C3-O4 2°; O2-C3-C5-C6 -65°; C8-C11-C12-C13 46°; C15-C16-P19-C20 165°	0.0
2	C1-O2-C3-O4 7°; O2-C3-C5-C6 -59°; C8-C11-C12-C13 -79°; C15-C16-P19-C20 57°	6.6
3	C1-O2-C3-O4 5°; O2-C3-C5-C6 -70°; C8-C11-C12-C13 46°; C15-C16-P19-C20 56°	6.8
4	C1-O2-C3-O4 -1°; O2-C3-C5-C6 -57°; C8-C11-C12-C13 163°; C15-C16-P19-C20 160°	7.5
5	C1-O2-C3-O4 1°; O2-C3-C5-C6 126°; C8-C11-C12-C13 -60°; C15-C16-P19-C20 157°	8.0

COC(=O)[C@H]1CC[C@@H](C#N)[C@@H](C(C)C)C[C@]1(C#N)P(C)C

conformer	shape	energy above the lowest (kJ/mol)
1	C1-O2-C3-O4 0°; O2-C3-C5-C6 76°; C8-C11-C12-C13 -49°; C15-C16-P19-C20 70°	0.0
2	C1-O2-C3-O4 4°; O2-C3-C5-C6 -102°; C8-C11-C12-C13 -49°; C15-C16-P19-C20 69°	1.0
3	C1-O2-C3-O4 0°; O2-C3-C5-C6 -102°; C8-C11-C12-C13 67°; C15-C16-P19-C20 65°	2.3
4	C1-O2-C3-O4 0°; O2-C3-C5-C6 81°; C8-C11-C12-C13 79°; C15-C16-P19-C20 61°	3.5
5	C1-O2-C3-O4 4°; O2-C3-C5-C6 -47°; C8-C11-C12-C13 -163°; C15-C16-P19-C20 158°	10.3

CC(=O)Nc1cccnc1C(N)=O

conformer	shape	energy above the lowest (kJ/mol)
1	C1-C2-N4-C5 -178°; C2-N4-C5-C6 -1°; N9-C10-C11-N12 0°; C10-C11-N12-H21 180°; hydrogen bond N4-H···O13 1.79 Å	0.0
2	C1-C2-N4-C5 -1°; C2-N4-C5-C6 -5°; N9-C10-C11-N12 1°; C10-C11-N12-H21 0°; hydrogen bond N4-H···O13 1.79 Å	33.5

COC(=O)/C=C(/CN)C1CC1

conformer	shape	energy above the lowest (kJ/mol)
1	C1-O2-C3-O4 0°; O2-C3-C5-C6 -175°; C5-C6-C7-N8 11°; C6-C7-N8-H18 -63°; C5-C6-C9-C10 161°	0.0
2	C1-O2-C3-O4 0°; O2-C3-C5-C6 -179°; C5-C6-C7-N8 96°; C6-C7-N8-H18 -61°; C5-C6-C9-C10 -167°	0.0
3	C1-O2-C3-O4 -2°; O2-C3-C5-C6 -30°; C5-C6-C7-N8 -122°; C6-C7-N8-H18 -61°; C5-C6-C9-C10 -134°	13.9
4	C1-O2-C3-O4 0°; O2-C3-C5-C6 -164°; C5-C6-C7-N8 118°; C6-C7-N8-H18 172°; C5-C6-C9-C10 64°	13.9
5	C1-O2-C3-O4 -2°; O2-C3-C5-C6 -25°; C5-C6-C7-N8 -7°; C6-C7-N8-H18 -70°; C5-C6-C9-C10 -65°	15.4